Electron affinities of radicals (calculated, gas phase, 298.15 K, ±0.5 kcal/mol)

radical,anion,electron affinity (kcal/mol)
CC(C)(C)CC=C[CH]C(=O)O,CC(C)(C)CC=C[CH-]C(=O)O,41.0
CC(C)(C)CC=CCC([O])=O,CC(C)(C)CC=CCC(=O)[O-],80.6